Electron affinities of radicals (calculated, gas phase, 298.15 K, ±1.9 kJ/mol):

{"radical": "N#C[CH]CP(=O)(O)O", "anion": "N#C[CH-]CP(=O)(O)O", "electron_affinity_kj_per_mol": 215.5}
{"radical": "N#C[CH]P(=O)(O)O", "anion": "N#C[CH-]P(=O)(O)O", "electron_affinity_kj_per_mol": 285.8}
{"radical": "NC(=O)[CH]P(=O)(O)O", "anion": "NC(=O)[CH-]P(=O)(O)O", "electron_affinity_kj_per_mol": 293.2}
{"radical": "NCCP([O])(=O)O", "anion": "NCCP(=O)([O-])O", "electron_affinity_kj_per_mol": 399.4}
{"radical": "[O]P(=O)(O)CCCl", "anion": "O=P([O-])(O)CCCl", "electron_affinity_kj_per_mol": 438.0}
{"radical": "[O]P(=O)(O)CCO", "anion": "O=P([O-])(O)CCO", "electron_affinity_kj_per_mol": 441.1}
{"radical": "[O]P(=O)(O)CCCO", "anion": "O=P([O-])(O)CCCO", "electron_affinity_kj_per_mol": 442.7}
{"radical": "[O]P(=O)(O)CB(O)O", "anion": "O=P([O-])(O)CB(O)O", "electron_affinity_kj_per_mol": 443.7}
{"radical": "[O]P(=O)(O)CCl", "anion": "O=P([O-])(O)CCl", "electron_affinity_kj_per_mol": 445.2}
{"radical": "[O]P(=O)(O)CBr", "anion": "O=P([O-])(O)CBr", "electron_affinity_kj_per_mol": 445.8}
{"radical": "NC(=O)CP([O])(=O)O", "anion": "NC(=O)CP(=O)([O-])O", "electron_affinity_kj_per_mol": 449.0}
{"radical": "[O]P(=O)(O)CC(F)F", "anion": "O=P([O-])(O)CC(F)F", "electron_affinity_kj_per_mol": 450.4}
{"radical": "N#CCCP([O])(=O)O", "anion": "N#CCCP(=O)([O-])O", "electron_affinity_kj_per_mol": 452.5}
{"radical": "[O]P(=O)(O)CC(F)(F)F", "anion": "O=P([O-])(O)CC(F)(F)F", "electron_affinity_kj_per_mol": 454.2}
{"radical": "N#CCP([O])(=O)O", "anion": "N#CCP(=O)([O-])O", "electron_affinity_kj_per_mol": 472.7}